Bonds broken and formed (computed, isolated molecules, 298.15 K, bond dissociation enthalpies in kJ/mol, ±2 kJ/mol)

C=CC1CCCCC1CC + ClCl (chlorine) → Cl (hydrogen chloride) + C=CC1CCCC(Cl)C1CC; broken H-C in C=CC1CCCCC1CC 413.0, Cl-Cl in ClCl (chlorine) 242.0; formed H-Cl in Cl (hydrogen chloride) 431.1, C-Cl in C=CC1CCCC(Cl)C1CC 359.2; ΔH 655.0 - 790.3 = -135.3 kJ/mol

O=C(CO)Nc1cccc(S)c1 + C (methane) → CC(=O)Nc1cccc(S)c1 + CO (methanol); broken C-C in O=C(CO)Nc1cccc(S)c1 358.6, C-H in C (methane) 438.0; formed C-C in CC(=O)Nc1cccc(S)c1 368.7, C-H in CO (methanol) 401.6; ΔH 796.6 - 770.3 = 26.3 kJ/mol